# Enthalpies of isomers, calculated (gas phase, 298.15 K)

## C12H22N2 (±0.2 kcal/mol)

| isomer | enthalpy above the lowest of these (kcal/mol) |
| --- | --- |
| C1CC[C@H]2CNC[C@H]3CCC[C@]23NC1 | 3.5 |
| C1CC[C@H]2CNC[C@@H]3CCC[C@]23NC1 | 3.3 |
| C1CC[C@H]2CNC[C@@H]3CCC[C@@]23NC1 | 12.0 |
| C1CC[C@H]2CNC[C@H]3CCC[C@@]23NC1 | 0.0 |

## C11H14OS2 (±0.6 kcal/mol)

| isomer | enthalpy above the lowest of these (kcal/mol) |
| --- | --- |
| C=CCCSSCOc1ccccc1 | 28.8 |
| S=C(CC1CCC1)OCc1cccs1 | 38.9 |
| CSCSC(=O)Cc1ccc(C)cc1 | 1.8 |
| CSCC(=O)SCc1ccc(C)cc1 | 2.5 |
| CC(=O)CSSCc1ccc(C)cc1 | 0.0 |
| Cc1ccc(CSSC[C@H]2CO2)cc1 | 28.4 |
| S=C(Cc1cccs1)OCC1CCC1 | 38.6 |
| CSCC(=O)SCCc1ccccc1 | 3.4 |
| CSCOC(=S)Cc1ccc(C)cc1 | 15.9 |
| c1ccc(CS[C@H]2OCCCS2)cc1 | 17.5 |

## C17H32N2S (±0.3 kcal/mol)

| isomer | enthalpy above the lowest of these (kcal/mol) |
| --- | --- |
| C1CC[C@H](CN[C@H]2CCCSC2)[C@@H]2CCCC[C@@H]2NC1 | 0.4 |
| C1CC[C@H](CN[C@@H]2CCCSC2)[C@H]2CCCC[C@H]2NC1 | 0.9 |
| C1CC[C@H](CN[C@H]2CCCSC2)[C@@H]2CCCC[C@H]2NC1 | 0.0 |

## C14H28N6OSSi (±0.3 kcal/mol)

| isomer | enthalpy above the lowest of these (kcal/mol) |
| --- | --- |
| CO/C(=C(/[C@H](N)Nc1ncns1)[C@H]1N[C@@H](N)C[C@H]1C)[Si](C)(C)C | 1.2 |
| CO/C(=C(/[C@@H](N)Nc1ncns1)[C@H]1N[C@H](N)C[C@H]1C)[Si](C)(C)C | 7.4 |
| CO/C(=C(/[C@@H]1N[C@H](N)C[C@H]1C)[C@H](N)Nc1ncns1)[Si](C)(C)C | 0.0 |
| CO/C(=C(/[C@@H]1N[C@@H](N)C[C@@H]1C)[C@H](N)Nc1ncns1)[Si](C)(C)C | 5.9 |

## C14H14O2S (±0.7 kcal/mol)

| isomer | enthalpy above the lowest of these (kcal/mol) |
| --- | --- |
| O=C(Cc1ccccc1)C[C@H](O)c1cccs1 | 16.0 |
| C=C[C@H](OC/C=C\c1ccco1)c1cccs1 | 67.5 |
| O=C(O)[C@H](CCc1ccccc1)c1cccs1 | 0.0 |

## C6H4F3NO2 (±0.2 kcal/mol)

| isomer | enthalpy above the lowest of these (kcal/mol) |
| --- | --- |
| C#CCC(=O)O/N=C/C(F)(F)F | 0.0 |
| C#CCC(=O)O/N=C\C(F)(F)F | 1.7 |

## C11H12BNO5 (±0.3 kcal/mol)

| isomer | enthalpy above the lowest of these (kcal/mol) |
| --- | --- |
| C=CO[C@H](/C=C/c1ccc([N+](=O)[O-])cc1)B(O)O | 0.0 |
| C=CO[C@H](/C=C\c1ccc([N+](=O)[O-])cc1)B(O)O | 3.2 |

## C8H12F3NO (±0.2 kcal/mol)

| isomer | enthalpy above the lowest of these (kcal/mol) |
| --- | --- |
| CC(=O)[C@H]1CCC[C@H](C(F)(F)F)N1 | 0.1 |
| CC(=O)[C@H]1CCC[C@@H](C(F)(F)F)N1 | 0.0 |